Computed geometry (gas phase, Å, at the energy minimum)

22
C7H12O3
H 3.595 1.129 -0.957
H -1.472 -0.717 2.197
H -1.221 -2.397 -0.604
C 2.788 1.137 -0.228
H -3.909 -0.579 2.063
H 3.138 1.710 0.636
H -3.797 -0.229 0.253
C 0.314 1.445 -0.573
H 0.084 -2.112 0.550
H -0.526 1.888 -1.094
H -1.624 0.025 -0.788
H 1.837 -0.220 0.750
C -0.432 -1.699 -0.324
C -3.293 -0.437 1.188
C -1.072 -0.372 0.067
C -1.966 -0.515 1.253
O -0.018 0.549 0.408
C 1.575 1.779 -0.837
O 0.434 -1.571 -1.423
O 2.583 -0.223 0.141
H 1.249 -1.153 -1.114
H 1.731 2.562 -1.566

Structure: C=C[C@H](CO)O/C=C\CO

18
C5H10O2S
H 1.597 -1.367 -2.086
H -1.022 -0.944 2.850
O -2.279 1.274 -0.642
C -1.282 1.744 -0.150
H -0.623 -0.811 -0.994
H 0.836 1.790 -0.283
S 0.282 0.572 1.621
C 0.053 1.042 -0.131
O 1.704 -1.691 -0.109
H 1.702 -1.179 0.706
H 2.325 -0.035 -1.194
H -0.018 0.365 -2.133
H -0.716 -1.588 1.224
C 1.518 -0.776 -1.175
C 0.167 -0.078 -1.151
H -1.956 -0.328 1.474
C -0.985 -0.701 1.791
H -1.306 2.709 0.383

Structure: CS[C@H](C=O)CCO

23
C7H14OS
H 2.395 -1.862 -1.764
H -3.276 0.371 0.008
H 1.122 -0.966 -2.585
H -3.239 -0.615 -1.462
H -2.196 -1.054 -0.098
C 0.686 -1.441 -0.558
C 1.223 -0.216 0.161
H 1.552 2.029 1.735
H 0.906 -2.707 -2.265
O -0.152 -2.152 -0.043
H -0.506 -0.206 1.397
H 0.076 1.869 2.686
C -0.615 1.506 0.101
H 0.055 2.288 -0.266
H -1.393 1.996 0.689
S -1.368 0.813 -1.384
C 0.177 0.535 0.977
H 1.337 0.642 2.805
C -2.639 -0.225 -0.644
C 0.822 1.313 2.118
C 1.313 -1.776 -1.883
H 2.006 -0.595 0.827
H 1.713 0.452 -0.551

Structure: CSC[C@H](C)CC(C)=O

13
C4H5BrO3
O -0.335 0.009 -0.659
C 1.309 -1.667 -0.582
H 1.779 -1.128 -1.396
H -1.870 1.312 -0.771
C -1.206 0.912 -0.006
H 2.034 -2.089 0.101
C -0.450 2.050 0.638
O 0.198 -0.818 1.365
C 0.349 -0.796 0.175
Br 0.336 -3.146 -1.373
H -1.801 0.408 0.757
O 0.745 2.174 0.585
H -1.087 2.780 1.166

Structure: O=CCOC(=O)CBr

20
C6H11NO2
H 0.266 -3.033 -0.888
H -0.559 0.361 2.191
H -1.477 2.460 2.127
C -0.455 0.335 1.112
H -0.238 -0.615 -1.361
O 1.686 -0.004 -0.958
H 0.732 -1.290 1.298
C 1.034 -2.283 -1.031
N 0.122 -0.833 0.640
H -1.197 3.474 0.711
H 2.497 -3.648 -1.657
H -0.837 1.389 -0.690
C 0.605 -0.883 -0.717
H 1.401 0.877 -0.699
C 2.251 -2.617 -1.450
O -2.989 2.579 0.701
H 3.013 -1.867 -1.598
C -1.605 2.520 1.042
H -3.349 1.700 0.836
C -0.903 1.375 0.392

Structure: C=C[C@H](O)N/C=C/CO

12
C4H4ClN3
N 0.463 -1.155 0.203
C -1.481 0.100 0.733
N 2.056 -0.183 -1.140
C -0.717 -1.055 0.804
H 2.654 -0.943 -0.877
Cl -3.009 0.214 1.521
C -0.960 1.162 0.009
N 0.216 1.087 -0.601
H 2.477 0.670 -1.455
H -1.506 2.093 -0.077
C 0.872 -0.076 -0.480
H -1.065 -1.916 1.360

Structure: Nc1ncc(Cl)cn1